Calculated enthalpies of isomers (isolated molecules, 298.15 K, ±0.2 kcal/mol)

C18H34N2O2S2:

isomer	enthalpy above the lowest of these (kcal/mol)
CC[C@H]1O[C@]([C@H](O)[C@]2(N)C[N@]2CC)([C@H](C)[C@@H]2CCCSC2)[C@H]1SC	4.6
CC[C@H]1O[C@]([C@H](C)[C@@H]2CCCSC2)([C@@H](O)[C@]2(N)C[N@]2CC)[C@@H]1SC	0.0

C8H14O4S:

isomer	enthalpy above the lowest of these (kcal/mol)
CS(=O)(=O)[C@H]1CCC(=O)[C@H](CO)C1	0.0
CS(=O)(=O)[C@H]1CCC(=O)[C@@H](CO)C1	0.3

C11H14N2O:

isomer	enthalpy above the lowest of these (kcal/mol)
NC/C=N\C(=O)CCc1ccccc1	1.3
NC/C=N/C(=O)CCc1ccccc1	0.0

C7H12N2:

isomer	enthalpy above the lowest of these (kcal/mol)
C=CC(C=C)N/C=C/N	3.0
C=CC(C=C)N/C=C\N	0.0